## Conformers of CS[C@H]1C=C1c1ccc(F)cc1 (calculated, isolated molecules, atoms numbered as in the SMILES, hydrogens last, ±0.004 eV)

conformer,shape,relative energy (eV)
1,C1-S2-C3-C4 83°; C4-C5-C6-C7 -4°,0.000
2,C1-S2-C3-C4 -155°; C4-C5-C6-C7 -175°,0.013
3,C1-S2-C3-C4 -145°; C4-C5-C6-C7 9°,0.016